**Electron affinities of radicals, calculated (isolated molecules, 298.15 K, ±3 kJ/mol)**

{"radical": "[NH]Nc1oc(F)nc1C(NN)OC=NO", "anion": "[NH-]Nc1oc(F)nc1C(NN)OC=NO", "electron_affinity_kj_per_mol": 137.4}
{"radical": "N[N]c1onnc1O", "anion": "N[N-]c1onnc1O", "electron_affinity_kj_per_mol": 178.1}
{"radical": "NS(=O)(=O)[C](C=NO)Oc1ccccc1", "anion": "NS(=O)(=O)[C-](C=NO)Oc1ccccc1", "electron_affinity_kj_per_mol": 227.2}
{"radical": "[NH]Nc1sc2c([N+](=O)[O-])cc(S(N)(=O)=O)nc2c1Cl", "anion": "[NH-]Nc1sc2c([N+](=O)[O-])cc(S(N)(=O)=O)nc2c1Cl", "electron_affinity_kj_per_mol": 234.9}
{"radical": "NNc1oc(F)nc1C(NN)OC=N[O]", "anion": "NNc1oc(F)nc1C(NN)OC=N[O-]", "electron_affinity_kj_per_mol": 236.5}
{"radical": "NS(=O)(=O)C(C=N[O])Oc1ccccc1", "anion": "NS(=O)(=O)C(C=N[O-])Oc1ccccc1", "electron_affinity_kj_per_mol": 244.4}
{"radical": "N[N]c1sc2c([N+](=O)[O-])cc(S(N)(=O)=O)nc2c1Cl", "anion": "N[N-]c1sc2c([N+](=O)[O-])cc(S(N)(=O)=O)nc2c1Cl", "electron_affinity_kj_per_mol": 290.1}
{"radical": "[NH]S(=O)(=O)c1cc([N+](=O)[O-])c2sc(NN)c(Cl)c2n1", "anion": "[NH-]S(=O)(=O)c1cc([N+](=O)[O-])c2sc(NN)c(Cl)c2n1", "electron_affinity_kj_per_mol": 359.1}
{"radical": "[NH]S(=O)(=O)C(C=NO)Oc1ccccc1", "anion": "[NH-]S(=O)(=O)C(C=NO)Oc1ccccc1", "electron_affinity_kj_per_mol": 365.5}
{"radical": "[NH]S(=O)(=O)C(O)(CO)c1cccc(CSc2cccnn2)c1", "anion": "[NH-]S(=O)(=O)C(O)(CO)c1cccc(CSc2cccnn2)c1", "electron_affinity_kj_per_mol": 371.7}
{"radical": "NS(=O)(=O)C([O])(CO)c1cccc(CSc2cccnn2)c1", "anion": "NS(=O)(=O)C([O-])(CO)c1cccc(CSc2cccnn2)c1", "electron_affinity_kj_per_mol": 400.7}
{"radical": "[NH]S(=O)(=O)C(F)(F)c1sc(Cl)cc1C#Cc1cccc(C=O)c1", "anion": "[NH-]S(=O)(=O)C(F)(F)c1sc(Cl)cc1C#Cc1cccc(C=O)c1", "electron_affinity_kj_per_mol": 416.2}